**Reaction thermochemistry, calculated (isolated molecules, 298.15 K, ±0.03 eV)**

{"reaction": "CC(C)CNS(=O)(=O)CC(=O)O → O=C(O)CS(=O)(=O)NCC1CC1 + hydrogen, [H][H]", "heat_of_reaction_ev": 1.623}
{"reaction": "O=C(O)CS(=O)(=O)NCC1(Cl)CC1 + hydrogen chloride, Cl → O=C(O)CS(=O)(=O)NCC1CC1 + chlorine, ClCl", "heat_of_reaction_ev": 1.235}
{"reaction": "acetic acid, CC(=O)O + CS(=O)(=O)NCC1CC1 → O=C(O)CS(=O)(=O)NCC1CC1 + methane, C", "heat_of_reaction_ev": 0.017}
{"reaction": "COC(=O)CS(=O)(=O)NCC1CC1 + water, O → O=C(O)CS(=O)(=O)NCC1CC1 + methanol, CO", "heat_of_reaction_ev": 0.256}
{"reaction": "COC(=O)CS(=O)(=O)NCO + water, O → O=C(O)CS(=O)(=O)NCO + methanol, CO", "heat_of_reaction_ev": 0.272}
{"reaction": "CNC(=O)CS(=O)(=O)NCO + water, O → O=C(O)CS(=O)(=O)NCO + methylamine, CN", "heat_of_reaction_ev": 0.488}
{"reaction": "O=CNS(=O)(=O)CC(=O)O + hydrogen, [H][H] → O=C(O)CS(=O)(=O)NCO", "heat_of_reaction_ev": -0.521}
{"reaction": "O=C(O)CS(=O)(=O)NC(O)Cl + hydrogen chloride, Cl → O=C(O)CS(=O)(=O)NCO + chlorine, ClCl", "heat_of_reaction_ev": 1.227}